Bond dissociation enthalpy by substituent, calculated (isolated molecules, 298.15 K, from a machine-learned potential, ±0.02 eV)

| substituent | molecule | product | bond dissociation enthalpy (eV) |
| --- | --- | --- | --- |
| 2-oxopropyl | CC(=O)CCC([SiH3])CO | CC(=O)CC[C]([SiH3])CO + [H] | 4.094 |
| methylsulfonyl | CS(=O)(=O)CC([SiH3])CO | CS(=O)(=O)C[C]([SiH3])CO + [H] | 4.034 |
| hydroxy | OCC([SiH3])CO | OC[C]([SiH3])CO + [H] | 4.208 |
| bromo | OCC([SiH3])CBr | OC[C]([SiH3])CBr + [H] | 4.052 |
| H | CC([SiH3])CO | C[C]([SiH3])CO + [H] | 4.117 |
| 4-(trifluoromethyl)phenyl | OCC([SiH3])Cc1ccc(C(F)(F)F)cc1 | OC[C]([SiH3])Cc1ccc(C(F)(F)F)cc1 + [H] | 4.156 |
| methoxy | COCC([SiH3])CO | COC[C]([SiH3])CO + [H] | 4.213 |
| propynyl | CC#CCC([SiH3])CO | CC#CC[C]([SiH3])CO + [H] | 4.201 |